# Computed conformers (gas phase, atoms numbered as in the SMILES, hydrogens last, ±0.004 eV)

## O=C(O)C/C=C/C=C/c1cccs1

| conformer | shape | relative energy (eV) |
| --- | --- | --- |
| 1 | O1-C2-O3-H14 0°; O1-C2-C4-C5 11°; C2-C4-C5-C6 127°; C5-C6-C7-C8 179°; C7-C8-C9-C10 178° | 0.000 |
| 2 | O1-C2-O3-H14 0°; O1-C2-C4-C5 -11°; C2-C4-C5-C6 -129°; C5-C6-C7-C8 -180°; C7-C8-C9-C10 0° | 0.045 |
| 3 | O1-C2-O3-H14 -1°; O1-C2-C4-C5 122°; C2-C4-C5-C6 -115°; C5-C6-C7-C8 -179°; C7-C8-C9-C10 0° | 0.058 |
| 4 | O1-C2-O3-H14 -1°; O1-C2-C4-C5 -25°; C2-C4-C5-C6 -7°; C5-C6-C7-C8 180°; C7-C8-C9-C10 -3° | 0.119 |

## O=C(O)C/C=C/C=C\c1cccs1

| conformer | shape | relative energy (eV) |
| --- | --- | --- |
| 1 | O1-C2-O3-H14 0°; O1-C2-C4-C5 -12°; C2-C4-C5-C6 -130°; C5-C6-C7-C8 -174°; C7-C8-C9-C10 36° | 0.000 |
| 2 | O1-C2-O3-H14 0°; O1-C2-C4-C5 -13°; C2-C4-C5-C6 -129°; C5-C6-C7-C8 174°; C7-C8-C9-C10 -34° | 0.001 |
| 3 | O1-C2-O3-H14 1°; O1-C2-C4-C5 -119°; C2-C4-C5-C6 117°; C5-C6-C7-C8 173°; C7-C8-C9-C10 -34° | 0.009 |
| 4 | O1-C2-O3-H14 1°; O1-C2-C4-C5 -85°; C2-C4-C5-C6 4°; C5-C6-C7-C8 -172°; C7-C8-C9-C10 32° | 0.037 |
| 5 | O1-C2-O3-H14 -1°; O1-C2-C4-C5 -24°; C2-C4-C5-C6 -19°; C5-C6-C7-C8 -169°; C7-C8-C9-C10 28° | 0.044 |

## O=C(O)C/C=C\C=C/c1cccs1

| conformer | shape | relative energy (eV) |
| --- | --- | --- |
| 1 | O1-C2-O3-H14 0°; O1-C2-C4-C5 6°; C2-C4-C5-C6 143°; C5-C6-C7-C8 -169°; C7-C8-C9-C10 31° | 0.000 |
| 2 | O1-C2-O3-H14 0°; O1-C2-C4-C5 -12°; C2-C4-C5-C6 -157°; C5-C6-C7-C8 -169°; C7-C8-C9-C10 33° | 0.002 |
| 3 | O1-C2-O3-H14 2°; O1-C2-C4-C5 -102°; C2-C4-C5-C6 87°; C5-C6-C7-C8 169°; C7-C8-C9-C10 -31° | 0.006 |
| 4 | O1-C2-O3-H14 1°; O1-C2-C4-C5 -105°; C2-C4-C5-C6 85°; C5-C6-C7-C8 170°; C7-C8-C9-C10 -32° | 0.007 |

## O=C/C=C/C=C/[C@H]1CO1

| conformer | shape | relative energy (eV) |
| --- | --- | --- |
| 1 | O1-C2-C3-C4 180°; C3-C4-C5-C6 180°; C5-C6-C7-C8 150° | 0.000 |
| 2 | O1-C2-C3-C4 -179°; C3-C4-C5-C6 -180°; C5-C6-C7-C8 -68° | 0.017 |
| 3 | O1-C2-C3-C4 0°; C3-C4-C5-C6 179°; C5-C6-C7-C8 151° | 0.077 |
| 4 | O1-C2-C3-C4 -1°; C3-C4-C5-C6 180°; C5-C6-C7-C8 -67° | 0.090 |
| 5 | O1-C2-C3-C4 -179°; C3-C4-C5-C6 -26°; C5-C6-C7-C8 -69° | 0.139 |